# Calculated heats of reaction (isolated molecules, 298.15 K, machine-learned potential, ±0.6 kcal/mol)

reaction,type,heat of reaction (kcal/mol),Gibbs energy of reaction (kcal/mol)
c1nnnc2c1OCS2 + ClCl (chlorine) -> ClC1Oc2cnnnc2S1 + Cl (hydrogen chloride),chlorination of a saturated carbon,-29.3,-28.6
c1nnnc2c1OCS2 + OO (hydrogen peroxide) -> O=S1COc2cnnnc21 + O (water),oxidation of the sulfur atom with hydrogen peroxide,-42.7,-41.3